# Vibrations, computed (isolated molecules, harmonic)

## O=C1OC[C@H](OC(F)(F)F)[C@@H]1c1ccco1, C9H7F3O4

Harmonic vibrations (cm^-1): 34, 37, 45, 65, 96, 140, 177, 194, 230, 295, 330, 395, 436, 481, 516, 576, 606, 608, 631, 660, 678, 724, 750, 791, 816, 843, 869, 890, 898, 904, 954, 969, 1016, 1029, 1032, 1098, 1102, 1140, 1167, 1180, 1190, 1229, 1248, 1251, 1264, 1278, 1308, 1326, 1364, 1402, 1425, 1427, 1516, 1551, 1653, 1863, 3017, 3068, 3132, 3166, 3265, 3284, 3296
Zero-point energy: 418 kJ/mol
Entropy at 298.15 K (vibrations below 60 cm^-1 counted as 60): 486.1 J/(mol K)
Rotational constants (GHz): 0.671, 0.498, 0.333

## O=C1OC[C@H](OC(F)(F)F)[C@H]1c1cccs1, C9H7F3O3S

Harmonic vibrations (cm^-1): 19, 33, 37, 70, 93, 136, 159, 194, 240, 259, 295, 347, 447, 466, 493, 521, 568, 584, 626, 646, 657, 670, 691, 715, 762, 782, 839, 851, 869, 883, 898, 923, 947, 1026, 1040, 1068, 1098, 1110, 1115, 1146, 1191, 1193, 1231, 1268, 1272, 1282, 1296, 1323, 1342, 1391, 1399, 1423, 1482, 1510, 1579, 1859, 3078, 3116, 3122, 3162, 3211, 3228, 3255
Zero-point energy: 410 kJ/mol
Entropy at 298.15 K (vibrations below 60 cm^-1 counted as 60): 495.3 J/(mol K)
Rotational constants (GHz): 0.729, 0.352, 0.273

## O=C1OC[C@H](Oc2ccccc2)[C@H]1C(F)(F)F, C11H9F3O3

Harmonic vibrations (cm^-1): 33, 47, 57, 67, 122, 148, 158, 202, 219, 292, 309, 334, 374, 419, 470, 512, 521, 542, 563, 601, 620, 636, 693, 704, 745, 766, 776, 831, 839, 900, 907, 921, 940, 982, 1001, 1011, 1018, 1047, 1053, 1101, 1114, 1131, 1159, 1173, 1198, 1202, 1224, 1247, 1263, 1277, 1288, 1326, 1336, 1360, 1368, 1393, 1422, 1493, 1515, 1533, 1640, 1652, 1863, 3080, 3094, 3129, 3163, 3188, 3195, 3207, 3215, 3228
Zero-point energy: 497 kJ/mol
Entropy at 298.15 K (vibrations below 60 cm^-1 counted as 60): 498.0 J/(mol K)
Rotational constants (GHz): 0.814, 0.320, 0.272

## O=C1OC[C@H](Oc2ccccc2)[C@H]1C1CC1, C13H14O3

Harmonic vibrations (cm^-1): 35, 51, 65, 80, 133, 158, 183, 199, 228, 292, 320, 380, 411, 419, 502, 515, 538, 595, 623, 682, 703, 718, 764, 768, 798, 822, 830, 837, 846, 894, 901, 931, 937, 979, 998, 1009, 1017, 1032, 1046, 1052, 1061, 1093, 1101, 1108, 1135, 1138, 1145, 1172, 1196, 1205, 1209, 1242, 1248, 1268, 1288, 1296, 1327, 1352, 1359, 1384, 1405, 1416, 1478, 1492, 1511, 1521, 1532, 1637, 1652, 1843, 3060, 3077, 3098, 3140, 3147, 3152, 3155, 3186, 3192, 3206, 3212, 3217, 3231, 3251
Zero-point energy: 649 kJ/mol
Entropy at 298.15 K (vibrations below 60 cm^-1 counted as 60): 486.1 J/(mol K)
Rotational constants (GHz): 1.070, 0.322, 0.285

## O=C1OC[C@H](Oc2ccccc2)[C@H]1CCO, C12H14O4

Harmonic vibrations (cm^-1): 26, 52, 55, 94, 112, 144, 165, 185, 229, 252, 296, 323, 354, 419, 436, 479, 515, 524, 566, 606, 615, 622, 675, 703, 718, 764, 796, 832, 837, 895, 902, 920, 958, 979, 999, 1015, 1034, 1046, 1058, 1076, 1093, 1102, 1115, 1125, 1160, 1172, 1190, 1196, 1208, 1247, 1270, 1274, 1285, 1330, 1336, 1358, 1373, 1382, 1388, 1398, 1433, 1439, 1483, 1492, 1525, 1532, 1532, 1638, 1652, 1842, 3030, 3031, 3051, 3062, 3077, 3086, 3102, 3150, 3186, 3193, 3205, 3213, 3219, 3804
Zero-point energy: 648 kJ/mol
Entropy at 298.15 K (vibrations below 60 cm^-1 counted as 60): 498.0 J/(mol K)
Rotational constants (GHz): 1.147, 0.283, 0.268